Calculated tautomeric equilibria (gas phase, 298.15 K, from a machine-learned potential, ±2 kJ/mol)

tautomer A	tautomer B	ΔH (A to B) (kJ/mol)	ΔG (A to B) (kJ/mol)	B at equilibrium (%)
CS(=O)(=O)CC=CC(=O)CF	CS(=O)(=O)CC=CC(O)=CF	26.6	26.7	<1
CS(=O)(=O)CC=CC(=O)CO	CS(=O)(=O)CC=CC(O)C=O	21.1	22.2	<1
CS(=O)(=O)CC=CC(=O)CO	CS(=O)(=O)CC=CC(O)=CO	24.7	23.4	<1
CS(=O)(=O)CC=CC(=O)CS(C)(=O)=O	CS(=O)(=O)C=C(O)C=CCS(C)(=O)=O	13.5	14.0	<1